# Electron affinities of radicals, calculated (gas phase, 298.15 K, ±0.6 kcal/mol)

radical,anion,electron affinity (kcal/mol)
CP(C)c1cccc(C[N]c2ccccn2)c1,CP(C)c1cccc(C[N-]c2ccccn2)c1,51.9